# Calculated proton affinities (isolated molecules, 298.15 K, from a machine-learned potential, ±0.5 kcal/mol)

## OCCN1CC1

ion formed: atom | proton affinity (kcal/mol)
OCC[NH+]1CC1: N | 226.7

## COc1cocc1C

C[OH+]c1cocc1C: O | 183.1

## CC(=O)OCCCCCCO

CC(=[OH+])OCCCCCCO: O | 215.8
CC(=O)[OH+]CCCCCCO: O | 202.9

## CN(C)c1nc(F)ccc1S(=O)(=O)NCc1ncccc1F

C[NH+](C)c1nc(F)ccc1S(=O)(=O)NCc1ncccc1F: N | 229.0
CN(C)c1nc(F)ccc1S(=O)(=O)NCc1[nH+]cccc1F: N | 224.7
CN(C)c1[nH+]c(F)ccc1S(=O)(=O)NCc1ncccc1F: N | 214.2

## COC1CCCC(NS(=O)(=O)c2nnno2)C1

C[OH+]C1CCCC(NS(=O)(=O)c2nnno2)C1: O | 202.9
COC1CCCC(NS(=O)(=O)c2[nH+]nno2)C1: N | 196.8
COC1CCCC(NS(=O)(=[OH+])c2nnno2)C1: O | 186.7
COC1CCCC(NS(=O)(=O)c2n[nH+]no2)C1: N | 184.7
COC1CCCC(NS(=O)(=O)c2nn[nH+]o2)C1: N | 175.6

## CSC1COC(C(F)(F)F)C1

C[SH+]C1COC(C(F)(F)F)C1: S | 199.3
CSC1C[OH+]C(C(F)(F)F)C1: O | 188.9

## COC(=O)C1CCCC1Cc1ccccc1

COC(=[OH+])C1CCCC1Cc1ccccc1: O | 213.0
C[OH+]C(=O)C1CCCC1Cc1ccccc1: O | 197.5